Relaxed molecules, calculated positions (Å). Atoms in no particular order

atom,x (Å),y (Å),z (Å)
C1,2.056,-0.167,1.218
H2,2.759,0.293,1.921
H3,-3.036,-1.049,-2.174
H4,0.420,1.939,-1.015
H5,-1.259,-0.497,2.194
H6,-3.137,0.427,-3.155
H7,-4.355,0.112,-1.928
C8,1.787,0.815,0.109
H9,2.649,1.175,-0.438
H10,-1.238,1.644,0.837
C11,-0.683,0.771,0.489
C12,-0.400,-0.157,1.628
O13,-2.688,2.003,-1.001
H14,-1.369,-0.837,-0.714
C15,0.818,-0.591,1.942
H16,4.419,-1.855,-0.104
C17,-3.299,0.007,-2.166
C18,-2.504,0.809,-1.166
C19,0.564,1.233,-0.207
H20,0.947,-1.288,2.760
O21,2.311,-2.467,0.494
N22,-1.582,0.109,-0.451
O23,4.040,-1.057,0.284
C24,2.778,-1.370,0.642

Bonds of each atom but hydrogen, with their lengths:
C1: H2 1.095, C8 1.506, C15 1.496, C24 1.517
C8: C1 1.506, H9 1.083, C19 1.331
C11: H10 1.091, C12 1.496, C19 1.501, N22 1.459
C12: H5 1.083, C11 1.496, C15 1.331
O13: C18 1.219
C15: C1 1.496, C12 1.331, H20 1.082
C17: H3 1.088, H6 1.087, H7 1.088, C18 1.508
C18: O13 1.219, C17 1.508, N22 1.361
C19: H4 1.083, C8 1.331, C11 1.501
O21: C24 1.201
N22: C11 1.459, H14 1.005, C18 1.361
O23: H16 0.965, C24 1.349
C24: C1 1.517, O21 1.201, O23 1.349

Double bonds: C8=C19, C12=C15, O13=C18, O21=C24

C1 [C@H]: H2, C24, C15 anticlockwise seen from C8

SMILES: CC(=O)N[C@@H]1C=C[C@H](C(=O)O)C=C1

Atoms in the order of the SMILES: C17, C18, O13, N22, C11, C19, C8, C1, C24, O21, O23, C15, C12

atom,x (Å),y (Å),z (Å)
C1,1.724,2.290,-1.040
C2,2.915,2.107,-0.479
O3,0.723,1.366,-1.184
H4,1.414,3.234,-1.460
H5,1.194,0.383,0.542
N6,-2.908,-2.064,1.642
O7,-2.899,-1.932,-0.615
H8,3.584,2.950,-0.426
H9,-0.652,-0.788,1.548
F10,1.823,-0.606,-1.071
H11,-0.876,-0.714,-1.508
H12,-2.477,-1.836,2.516
H13,3.256,1.155,-0.105
C14,-1.072,-0.960,0.563
H15,-3.786,-2.547,1.635
C16,-2.369,-1.689,0.451
C17,0.854,0.185,-0.477
C18,-0.447,-0.534,-0.530

Bonds of each atom but hydrogen, with their lengths:
C1: C2 1.329, O3 1.370, H4 1.079
C2: C1 1.329, H8 1.078, H13 1.078
O3: C1 1.370, C17 1.383
N6: H12 1.001, H15 1.002, C16 1.360
O7: C16 1.215
F10: C17 1.385
C14: H9 1.085, C16 1.492, C18 1.329
C16: N6 1.360, O7 1.215, C14 1.492
C17: O3 1.383, H5 1.092, F10 1.385, C18 1.487
C18: H11 1.083, C14 1.329, C17 1.487

Double bonds: C1=C2, O7=C16, C14=C18

C17 [C@H]: H5, F10, C18 anticlockwise seen from O3
C18=C14 E: C17 and C16 on opposite sides

SMILES: C=CO[C@H](F)/C=C/C(N)=O

Atoms in the order of the SMILES: C2, C1, O3, C17, F10, C18, C14, C16, N6, O7